Calculated electron affinities of radicals (isolated molecules, 298.15 K, ±0.4 kcal/mol)

radical	anion	electron affinity (kcal/mol)
Cc1cc([O])no1	Cc1cc([O-])no1	59.5